**Computed vibrations (gas phase, harmonic)**

C=C[C@@H](C#N)[S@@](C)=O, C5H7NOS:

Vibrational wavenumbers, cm⁻¹: 72, 96, 132, 162, 206, 227, 284, 323, 381, 426, 449, 572, 641, 688, 776, 893, 958, 963, 970, 1001, 1027, 1121, 1128, 1187, 1317, 1335, 1338, 1455, 1457, 1466, 1685, 2289, 3049, 3069, 3151, 3157, 3164, 3194, 3249
Zero-point energy: 293.4 kJ/mol
Entropy at 298.15 K (vibrations below 60 cm^-1 counted as 60): 394.1 J/(mol K)
Rotational constants (GHz): 2.389, 1.453, 1.164

C=C[C@@H](C(=C)C)[S@@](C)=O, C7H12OS:

Vibrational wavenumbers, cm⁻¹: 59, 75, 83, 150, 191, 202, 211, 254, 288, 310, 363, 391, 447, 462, 523, 584, 683, 698, 801, 867, 917, 944, 947, 954, 965, 1006, 1022, 1039, 1072, 1115, 1165, 1196, 1264, 1321, 1328, 1362, 1416, 1451, 1460, 1468, 1472, 1489, 1503, 1678, 1699, 3031, 3048, 3052, 3094, 3133, 3151, 3154, 3159, 3159, 3180, 3241, 3247
Zero-point energy: 457.8 kJ/mol
Entropy at 298.15 K (vibrations below 60 cm^-1 counted as 60): 432.0 J/(mol K)
Rotational constants (GHz): 1.710, 1.140, 0.954

C=C[C@@H](C(=C)C)[S@](C)=O, C7H12OS:

Vibrational wavenumbers, cm⁻¹: 38, 69, 79, 155, 180, 196, 204, 256, 269, 310, 353, 394, 449, 502, 526, 628, 687, 697, 780, 855, 914, 942, 944, 954, 966, 1009, 1031, 1048, 1078, 1104, 1159, 1195, 1268, 1310, 1321, 1330, 1418, 1452, 1454, 1464, 1468, 1488, 1508, 1685, 1696, 3038, 3045, 3058, 3105, 3135, 3142, 3143, 3151, 3162, 3178, 3233, 3237
Zero-point energy: 457.3 kJ/mol
Entropy at 298.15 K (vibrations below 60 cm^-1 counted as 60): 433.8 J/(mol K)
Rotational constants (GHz): 1.640, 1.180, 0.936

C=C[C@@H](C(=O)OC)[S@](C)=O, C6H10O3S:

Vibrational wavenumbers, cm⁻¹: 51, 67, 81, 116, 155, 168, 202, 211, 248, 278, 322, 339, 370, 404, 448, 561, 680, 709, 756, 830, 913, 948, 955, 966, 987, 1032, 1052, 1123, 1168, 1185, 1200, 1218, 1238, 1312, 1334, 1370, 1462, 1462, 1466, 1481, 1498, 1505, 1684, 1778, 3052, 3070, 3107, 3149, 3155, 3159, 3166, 3184, 3188, 3244
Zero-point energy: 411.6 kJ/mol
Entropy at 298.15 K (vibrations below 60 cm^-1 counted as 60): 450.3 J/(mol K)
Rotational constants (GHz): 1.451, 0.957, 0.740

C=C[C@@H](C1CCC1)[S@@](C)=O, C8H14OS:

Vibrational wavenumbers, cm⁻¹: 41, 70, 78, 126, 137, 195, 213, 225, 284, 292, 365, 376, 418, 450, 595, 660, 698, 770, 790, 839, 915, 937, 944, 947, 951, 957, 966, 996, 1022, 1054, 1098, 1104, 1144, 1168, 1205, 1212, 1236, 1257, 1260, 1270, 1286, 1294, 1322, 1330, 1387, 1456, 1461, 1470, 1481, 1491, 1516, 1685, 3032, 3042, 3045, 3053, 3068, 3077, 3116, 3129, 3141, 3149, 3150, 3151, 3163, 3237
Zero-point energy: 538.3 kJ/mol
Entropy at 298.15 K (vibrations below 60 cm^-1 counted as 60): 444.2 J/(mol K)
Rotational constants (GHz): 1.531, 0.920, 0.620

C=C[C@@H](C1CCC1)[S@](C)=O, C8H14OS:

Vibrational wavenumbers, cm⁻¹: 52, 66, 77, 118, 130, 185, 204, 237, 263, 313, 357, 375, 436, 482, 601, 660, 703, 749, 790, 820, 910, 938, 940, 944, 954, 959, 968, 997, 1030, 1057, 1091, 1108, 1149, 1168, 1206, 1210, 1241, 1258, 1266, 1269, 1289, 1296, 1317, 1332, 1386, 1453, 1462, 1469, 1482, 1490, 1516, 1685, 3030, 3043, 3051, 3052, 3069, 3072, 3119, 3123, 3136, 3140, 3147, 3161, 3166, 3234
Zero-point energy: 538.3 kJ/mol
Entropy at 298.15 K (vibrations below 60 cm^-1 counted as 60): 445.8 J/(mol K)
Rotational constants (GHz): 1.635, 0.841, 0.643